## Computed geometry (isolated molecules, Å, at the energy minimum)

### COC/C=C(\C)c1ccc(OC)cc1, C12H16O2

Rotational constants (GHz): 1.948, 0.267, 0.246

30
COC/C=C(\C)c1ccc(OC)cc1
C -0.2000 2.3886 0.8342
C -1.6430 0.3761 -0.3949
C 3.4263 -2.7353 0.7851
C -0.2841 0.1764 -0.1655
H 2.2098 -0.1344 -0.9279
H 2.7835 -2.0151 1.2978
H 0.1148 -3.2294 -0.6227
C -2.2854 1.5626 -0.0396
O 3.7043 -2.3384 -0.5394
H 2.9375 -3.7151 0.8057
C -0.4756 -2.3200 -0.5701
H 0.3448 3.1763 1.3345
H 1.4675 1.0751 0.7052
C 0.4207 1.2098 0.4708
H 4.3781 -2.8009 1.3041
H -3.6849 4.9568 1.1376
H -3.6953 3.9387 -0.3187
H -4.0589 3.2249 1.2718
O -2.0790 3.7678 0.9720
H -1.0892 -2.3576 0.3297
C 0.3843 -1.0851 -0.5661
H 2.8793 -2.1106 -2.3488
C -1.5599 2.5760 0.5755
C 1.6794 -1.0802 -0.9211
H -3.3382 1.6748 -0.2474
C -3.4597 3.9705 0.7464
H -2.2276 -0.3964 -0.8744
C 2.5269 -2.2455 -1.3263
H -1.1542 -2.3204 -1.4247
H 1.9777 -3.1902 -1.2828

### COc1ccc(/C(C)=C\C(F)(F)F)cc1, C11H11F3O

Rotational constants (GHz): 1.066, 0.337, 0.287

26
COc1ccc(/C(C)=C\C(F)(F)F)cc1
C -2.0064 -0.8058 0.1478
O -2.4902 -1.6894 -1.9557
C -1.1365 -0.2320 1.0551
H -1.2600 -2.7373 -3.2574
H 0.1142 -1.0895 -2.4911
C -0.2521 -0.8503 -1.5053
H 2.4997 2.1457 2.2359
H 1.6291 -0.0520 -0.8760
C 1.1100 0.6674 1.6878
C -1.5668 -1.1203 -1.1398
H 1.9460 0.4287 3.6595
C -2.0738 -2.0108 -3.2688
H -2.9392 -2.4444 -3.7578
C 1.2676 -0.0818 2.9799
C 0.1852 0.0642 0.7001
H 0.3025 -0.1967 3.4730
H 1.6440 -1.0858 2.7835
C 1.8062 1.7926 1.4855
H -3.0312 -1.0215 0.4127
F 2.0957 3.9296 0.6308
C 1.7280 2.6846 0.2907
F 0.5097 2.7701 -0.2455
F 2.5618 2.3020 -0.6956
C 0.6095 -0.2595 -0.5836
H -1.4957 0.0112 2.0459
H -1.7574 -1.1188 -3.8116

### COc1ccc(/C(C)=C\C2CC2)cc1, C13H16O

Rotational constants (GHz): 1.197, 0.362, 0.299

30
COc1ccc(/C(C)=C\C2CC2)cc1
C -0.2650 3.1271 -0.6274
C -0.5796 -0.3189 0.6474
H -1.4038 -0.6025 0.0069
C -0.2300 -0.2882 -2.4758
H -0.9936 3.3504 0.1534
H -2.1465 -0.2860 -3.5975
H 0.2459 -0.9432 -1.7614
H 0.6890 -1.4108 -4.1623
C -0.1608 1.6437 -0.8528
H -0.9066 -1.9612 1.9810
H -0.5613 3.6386 -1.5411
H 1.7930 2.0552 1.0020
H -0.6921 -2.3386 4.2091
C 0.1625 0.8170 0.3340
H 0.6882 3.5468 -0.3021
H 0.7914 -2.9535 4.9681
H 0.4601 -3.3089 3.2586
H 0.0843 0.2489 -4.6050
C 1.4902 0.4190 2.3281
C 0.0256 -0.5923 -3.9301
C 0.7405 -0.7220 2.6179
H -0.6526 1.8051 -2.8689
H -1.5529 -1.9501 -3.1516
C -0.3014 -1.0922 1.7741
H 2.2958 0.6918 2.9946
C 0.3639 -2.5638 4.0504
C 1.1982 1.1758 1.2078
O 1.0978 -1.3953 3.7446
C -1.3094 -0.9138 -3.3303
C -0.3708 1.1220 -2.0718

### COc1ccc(/C(C)=C\CC(C)=O)cc1, C13H16O2

Rotational constants (GHz): 0.978, 0.327, 0.258

31
COc1ccc(/C(C)=C\CC(C)=O)cc1
H 2.0555 1.3824 -1.6015
C -0.6213 -1.3900 -1.6776
C -0.7934 -2.8998 0.9604
C -0.7075 1.4250 4.2279
O 1.3160 0.4921 -4.0748
H -2.3654 1.1583 2.1183
H 1.1192 0.5413 0.4830
C 1.3034 0.6100 -1.6431
C -0.3556 1.4798 2.7643
C -0.7725 -1.4020 0.8210
H 2.5105 1.7058 -5.1342
H -1.1712 1.2735 0.8076
O 0.6788 1.9767 2.3751
H -1.5381 2.1069 4.4166
H -0.4360 -1.3033 -3.8194
H -1.3989 -3.3594 0.1786
C -1.3600 0.8711 1.7993
C -0.2061 -0.8716 -0.4422
C 0.8644 0.0921 -2.8565
H -1.2014 -3.1985 1.9240
C 2.2827 1.5242 -4.0893
C -0.1043 -0.9135 -2.8678
H 1.8912 2.4369 -3.6373
H 0.2138 -3.3060 0.8616
C 0.7663 0.1251 -0.4505
H 0.1466 1.7177 4.8299
H -1.3740 -2.1660 -1.7094
C -1.2576 -0.6288 1.8051
H -1.0416 0.4257 4.5058
H -1.6345 -1.1282 2.6915
H 3.1912 1.2226 -3.5659

### COc1ccc(/C(C)=C\F)cc1, C10H11FO

Rotational constants (GHz): 2.089, 0.496, 0.408

23
COc1ccc(/C(C)=C\F)cc1
C 0.8428 -0.5845 -0.8602
H -0.3693 0.8792 2.4875
O 2.1541 -0.1576 2.4782
H -1.8242 0.9347 0.5468
C 1.2627 -0.0837 1.4557
C -0.8412 0.5055 0.4402
H 1.1954 -1.0088 -1.7890
C -1.2996 0.0005 -1.9889
C -1.0076 -0.9770 -3.0949
H 0.8820 -0.1406 4.1181
H 1.5179 1.4491 3.6275
H -2.9554 0.8213 -3.0625
H 2.6677 -1.0569 0.1757
H -0.9614 -1.9954 -2.7096
H 2.5925 0.2572 4.3904
C -2.3262 0.8298 -2.1857
C 1.7503 0.3870 3.7196
C 1.6822 -0.6186 0.2386
H -1.7771 -0.9336 -3.8629
C -0.0090 0.4729 1.5552
F -2.6894 1.7908 -1.3155
H -0.0514 -0.7605 -3.5716
C -0.4357 -0.0107 -0.7928

### COc1ccc(/C(C)=C\O)cc1, C10H12O2

Rotational constants (GHz): 2.199, 0.485, 0.431

24
COc1ccc(/C(C)=C\O)cc1
H 2.5287 3.2548 0.9361
H -0.3611 -2.8204 -1.9462
H 3.6499 2.8560 2.2558
C 1.2268 1.0569 -0.1408
C -2.9041 -1.2606 -0.7857
O 2.1356 1.5565 2.0621
H 1.9037 1.7255 -0.6501
C 0.3799 0.0317 1.8677
C 0.2923 0.3383 -0.8829
C -1.5986 -1.2925 -1.0806
H 3.6961 1.9236 0.7438
H -3.6329 -1.8187 -1.3556
H 0.2663 0.4724 -1.9558
H -1.9286 -2.6132 -2.7393
C -0.5393 -0.6791 1.1144
C -1.1070 -2.0873 -2.2556
C 1.2687 0.9062 1.2427
C -0.6100 -0.5348 -0.2788
H -2.8174 -0.0101 0.6419
H -0.6376 -1.4455 -3.0028
H -1.2034 -1.3770 1.6083
O -3.4938 -0.5428 0.2100
C 3.0496 2.4458 1.4512
H 0.4362 -0.0857 2.9404